# Bond strengths, computed (gas phase, 298.15 K, some bonds left out, machine-learned potential, ±0.5 kcal/mol)

## Nc1nsnc1O

bond	radicals formed	bond dissociation enthalpy (kcal/mol)
C-O	Nc1[c]nsn1 + hydroxyl radical ([OH])	115.4
C-N	amino radical ([NH2]) + Oc1[c]nsn1	109.4
N-H	[NH]c1nsnc1O + hydrogen atom ([H])	89.7
O-H	Nc1nsnc1[O] + hydrogen atom ([H])	80.6

## Nc1oc(Cl)nc1OC(N)Cl

bond	radicals formed	bond dissociation enthalpy (kcal/mol)
C-N	amino radical ([NH2]) + NC(Cl)Oc1[c]oc(Cl)n1	114.8
C-O	Nc1[c]nc(Cl)o1 + NC([O])Cl	108.0
N-H	[NH]C(Cl)Oc1nc(Cl)oc1N + hydrogen atom ([H])	105.2
C-H	N[C](Cl)Oc1nc(Cl)oc1N + hydrogen atom ([H])	95.9
C-N	Nc1oc(Cl)nc1O[CH]Cl + amino radical ([NH2])	93.5
C-Cl	N[CH]Oc1nc(Cl)oc1N + chlorine atom ([Cl])	84.6
N-H	[NH]c1oc(Cl)nc1OC(N)Cl + hydrogen atom ([H])	78.3
C-O	Nc1oc(Cl)nc1[O] + N[CH]Cl	51.1

## Nc1onnc1C(=O)NCCCO

bond	radicals formed	bond dissociation enthalpy (kcal/mol)
C-C	Nc1[c]nno1 + O=[C]NCCCO	121.4
O-H	Nc1onnc1C(=O)NCCC[O] + hydrogen atom ([H])	109.4
C-H	Nc1onnc1C(=O)NC[CH]CO + hydrogen atom ([H])	101.4
C-O	[CH2]CCNC(=O)c1nnoc1N + hydroxyl radical ([OH])	98.5
N-H	[NH]c1onnc1C(=O)NCCCO + hydrogen atom ([H])	98.0
C-H	Nc1onnc1C(=O)NCC[CH]O + hydrogen atom ([H])	95.5
C-H	Nc1onnc1C(=O)N[CH]CCO + hydrogen atom ([H])	94.6
C-C	[CH2]CNC(=O)c1nnoc1N + [CH2]O	91.5
C-C	[CH2]NC(=O)c1nnoc1N + [CH2]CO	87.5

## Nc1scc2c1C(C#CC(F)F)CNC(C(=O)O)C2

bond	radicals formed	bond dissociation enthalpy (kcal/mol)
C-C	[C]#CC1CNC(C(=O)O)Cc2csc(N)c21 + F[CH]F	122.6
C-H	Nc1s[c]c2c1C(C#CC(F)F)CNC(C(=O)O)C2 + hydrogen atom ([H])	117.1
C-C	Nc1scc2c1[CH]CNC(C(=O)O)C2 + [C]#CC(F)F	112.1
C-O	Nc1scc2c1C(C#CC(F)F)CNC([C]=O)C2 + hydroxyl radical ([OH])	109.1
C-F	Nc1scc2c1C(C#C[CH]F)CNC(C(=O)O)C2 + fluorine atom ([F])	107.4
C-N	amino radical ([NH2]) + O=C(O)C1Cc2cs[c]c2C(C#CC(F)F)CN1	104.4
N-H	Nc1scc2c1C(C#CC(F)F)C[N]C(C(=O)O)C2 + hydrogen atom ([H])	95.5
C-H	Nc1scc2c1C(C#C[C](F)F)CNC(C(=O)O)C2 + hydrogen atom ([H])	94.4
C-H	Nc1scc2c1C(C#CC(F)F)[CH]NC(C(=O)O)C2 + hydrogen atom ([H])	93.4
C-H	Nc1scc2c1C(C#CC(F)F)CNC(C(=O)O)[CH]2 + hydrogen atom ([H])	89.5
C-C	Nc1scc2c1C(C#CC(F)F)CN[CH]C2 + O=[C]O	84.9
N-H	[NH]c1scc2c1C(C#CC(F)F)CNC(C(=O)O)C2 + hydrogen atom ([H])	82.1
C-H	Nc1scc2c1C(C#CC(F)F)CN[C](C(=O)O)C2 + hydrogen atom ([H])	79.8
C-H	Nc1scc2c1[C](C#CC(F)F)CNC(C(=O)O)C2 + hydrogen atom ([H])	77.2

## Nc1snnc1[N+](=O)[O-]

bond	radicals formed	bond dissociation enthalpy (kcal/mol)
C-N	amino radical ([NH2]) + O=[N+]([O-])c1[c]snn1	115.9
N-H	[NH]c1snnc1[N+](=O)[O-] + hydrogen atom ([H])	97.2
C-N	Nc1[c]nns1 + O=[N+][O-]	76.3

## O=C(Br)n1ncnn1

bond	radicals formed	bond dissociation enthalpy (kcal/mol)
C-H	O=C(Br)n1n[c]nn1 + hydrogen atom ([H])	121.9
C-Br	O=[C]n1ncnn1 + bromine atom ([Br])	67.4